**Bond lengths and angles (computed, gas phase, atoms numbered as in the SMILES, hydrogens last)**

**C[C@]1(NCS)CSCCC[C@](NO)(C(F)(F)F)C1**

bond: length (Å)
C1-C2: 1.533
C2-N3: 1.485
N3-C4: 1.455
C4-S5: 1.805
C2-C6: 1.535
C6-S7: 1.812
S7-C8: 1.807
C8-C9: 1.524
C9-C10: 1.536
C10-C11: 1.542
C11-N12: 1.479
N12-O13: 1.430
C11-C14: 1.540
C14-F15: 1.334
C14-F16: 1.338
C14-F17: 1.343
C11-C18: 1.543
C18-C2: 1.538

angle: value (degrees)
C1-C2-N3: 111.3
C1-C2-C6: 109.5
C1-C2-C18: 106.0
N3-C2-C6: 108.0
N3-C2-C18: 108.6
C6-C2-C18: 113.5
C2-N3-C4: 117.1
N3-C4-S5: 110.7
C2-C6-S7: 114.5
C6-S7-C8: 103.1
S7-C8-C9: 117.6
C8-C9-C10: 114.3
C9-C10-C11: 119.2
C10-C11-N12: 111.5

**C[C@]1(NCS)CSCCC[C@@](NO)(C(F)(F)F)C1**

bond: length (Å)
C1-C2: 1.535
C2-N3: 1.470
N3-C4: 1.450
C4-S5: 1.806
C2-C6: 1.535
C6-S7: 1.808
S7-C8: 1.805
C8-C9: 1.522
C9-C10: 1.535
C10-C11: 1.538
C11-N12: 1.474
N12-O13: 1.435
C11-C14: 1.548
C14-F15: 1.335
C14-F16: 1.349
C14-F17: 1.332
C11-C18: 1.538
C18-C2: 1.536

angle: value (degrees)
C1-C2-N3: 112.6
C1-C2-C6: 107.8
C1-C2-C18: 106.4
N3-C2-C6: 105.0
N3-C2-C18: 111.1
C6-C2-C18: 114.0
C2-N3-C4: 116.7
N3-C4-S5: 110.6
C2-C6-S7: 115.6
C6-S7-C8: 102.9
S7-C8-C9: 117.2
C8-C9-C10: 114.2
C9-C10-C11: 116.0
C10-C11-N12: 103.6

**C[C@]1(NN)O[C@@H]1NN**

bond: length (Å)
C1-C2: 1.500
C2-N3: 1.420
N3-N4: 1.427
C2-O5: 1.458
O5-C6: 1.453
C6-N7: 1.408
N7-N8: 1.427
C6-C2: 1.454

angle: value (degrees)
C1-C2-N3: 114.1
C1-C2-O5: 115.6
C1-C2-C6: 122.7
N3-C2-O5: 116.2
N3-C2-C6: 117.2
O5-C2-C6: 59.9
C2-N3-N4: 110.7
C2-O5-C6: 59.9
O5-C6-N7: 119.4
O5-C6-C2: 60.2
N7-C6-C2: 123.2
C6-N7-N8: 113.4

**C[C@]1(NNC(N)=O)CCC[C@H](NC(=O)O)C1**

bond: length (Å)
C1-C2: 1.526
C2-N3: 1.479
N3-N4: 1.400
N4-C5: 1.383
C5-N6: 1.366
C5=O7: 1.216
C2-C8: 1.529
C8-C9: 1.525
C9-C10: 1.525
C10-C11: 1.519
C11-N12: 1.452
N12-C13: 1.347
C13=O14: 1.212
C13-O15: 1.356
C11-C16: 1.526
C16-C2: 1.528

angle: value (degrees)
C1-C2-N3: 111.6
C1-C2-C8: 110.1
C1-C2-C16: 109.6
N3-C2-C8: 109.4
N3-C2-C16: 105.9
C8-C2-C16: 110.1
C2-N3-N4: 113.2
N3-N4-C5: 120.3
N4-C5-N6: 114.8
N4-C5-O7: 120.8
N6-C5-O7: 124.3
C2-C8-C9: 113.5
C8-C9-C10: 111.8
C9-C10-C11: 110.3

**C[C@]1(NNC(N)=O)CCC[C@@H](NC(=O)O)C1**

bond: length (Å)
C1-C2: 1.522
C2-N3: 1.477
N3-N4: 1.400
N4-C5: 1.384
C5-N6: 1.363
C5=O7: 1.216
C2-C8: 1.529
C8-C9: 1.525
C9-C10: 1.524
C10-C11: 1.525
C11-N12: 1.451
N12-C13: 1.350
C13=O14: 1.210
C13-O15: 1.356
C11-C16: 1.523
C16-C2: 1.536

angle: value (degrees)
C1-C2-N3: 107.5
C1-C2-C8: 111.5
C1-C2-C16: 111.2
N3-C2-C8: 105.5
N3-C2-C16: 111.2
C8-C2-C16: 109.7
C2-N3-N4: 113.7
N3-N4-C5: 120.4
N4-C5-N6: 114.6
N4-C5-O7: 120.7
N6-C5-O7: 124.6
C2-C8-C9: 112.8
C8-C9-C10: 111.0
C9-C10-C11: 110.6

**C[C@]1(NO)[C@H](N)NC[C@@]1(C(=O)CCC(F)F)C(=O)c1nnno1**

bond: length (Å)
C1-C2: 1.526
C2-N3: 1.457
N3-O4: 1.443
C2-C5: 1.541
C5-N6: 1.444
C5-N7: 1.461
N7-C8: 1.471
C8-C9: 1.549
C9-C10: 1.545
C10=O11: 1.209
C10-C12: 1.515
C12-C13: 1.523
C13-C14: 1.502
C14-F15: 1.363
C14-F16: 1.363
C9-C17: 1.522
C17=O18: 1.210
C17-C19: 1.509
C19:N20: 1.297
N20:N21: 1.381
N21:N22: 1.249
N22:O23: 1.412
C9-C2: 1.558
O23:C19: 1.323

angle: value (degrees)
C1-C2-N3: 105.9
C1-C2-C5: 109.9
C1-C2-C9: 110.5
N3-C2-C5: 113.5
N3-C2-C9: 114.4
C5-C2-C9: 102.7
C2-N3-O4: 108.0
C2-C5-N6: 111.7
C2-C5-N7: 103.2
N6-C5-N7: 115.3
C5-N7-C8: 109.5
N7-C8-C9: 107.2
C8-C9-C10: 112.1
C8-C9-C17: 110.5